Dissociation curves of OC/C=C/CCl and c1cnc[nH]1, H···N, calculated (gas phase, molecules kept rigid in the shapes that they have in contact, zero with the same shapes far apart, ±0.1 kcal/mol)

distance (Å)  interaction energy (kcal/mol)
1.49          -5.7
1.69          -10.7
1.89          -11.8
2.09          -11.3
2.29          -10.0
2.59          -8.1
2.89          -6.4
3.39          -4.3
3.89          -2.9
4.89          -1.3
5.89          -0.6
7.89          -0.2